**Geometry, computed (isolated molecules, Å, at the energy minimum)**

29
C6H16N3O2PS
H -2.64 1.73 1.37
H -2.06 -0.50 3.68
H -3.89 0.60 1.91
C 1.07 -0.39 -1.56
S 0.79 1.30 -2.03
H 0.71 -0.99 -2.40
C -1.27 -0.27 2.95
H 2.55 -2.41 -0.32
H -0.10 -1.78 -0.40
C -3.11 0.77 1.17
C 2.58 -0.62 -1.29
C 1.55 -1.00 0.73
C 0.37 -0.81 -0.23
H 1.80 -0.03 1.19
H -3.57 0.80 0.18
H -0.43 -0.92 3.17
H -0.32 0.97 0.53
O 1.03 2.11 -0.88
H 3.06 0.34 -1.10
O 1.51 1.53 -3.25
N -0.79 1.44 -2.40
H 1.34 -1.71 1.53
H -1.36 1.08 -1.64
N -0.70 0.07 0.24
H -0.97 0.77 3.08
N 2.68 -1.44 -0.08
P -1.90 -0.60 1.26
H -1.01 1.03 -3.30
H 3.08 -1.09 -2.13

Structure: CP(C)N[C@@H]1CNC[C@@H]1S(N)(=O)=O